Reaction energies, computed (gas phase, 298.15 K, from a machine-learned potential, ±0.04 eV):

reaction,reaction enthalpy (eV)
CSC1CCCCC1Cc1ccccc1 + ClCl -> CSC1CCC(Cl)CC1Cc1ccccc1 + Cl,-1.378
CSC1CCCCC1Cc1ccccc1 + C -> CSC1CCCCC1C + Cc1ccccc1,0.182